# Bond lengths and angles (computed, isolated molecules, atoms numbered as in the SMILES, hydrogens last)

## O=C[C@]12CCC[C@H](CCO)[C@@H](C(=O)O)C[C@H]1CC[C@@H](O)C2

bond: length (Å)
O1=C2: 1.206
C2-C3: 1.519
C3-C4: 1.547
C4-C5: 1.527
C5-C6: 1.523
C6-C7: 1.539
C7-C8: 1.536
C8-C9: 1.521
C9-O10: 1.421
C7-C11: 1.541
C11-C12: 1.509
C12=O13: 1.204
C12-O14: 1.353
C11-C15: 1.538
C15-C16: 1.539
C16-C17: 1.543
C17-C18: 1.517
C18-C19: 1.525
C19-O20: 1.426
C19-C21: 1.531
C16-C3: 1.557
C21-C3: 1.540

angle: value (degrees)
O1-C2-C3: 126.6
C2-C3-C4: 104.3
C2-C3-C16: 111.6
C2-C3-C21: 107.0
C4-C3-C16: 116.2
C4-C3-C21: 107.8
C16-C3-C21: 109.6
C3-C4-C5: 116.6
C4-C5-C6: 116.4
C5-C6-C7: 113.7
C6-C7-C8: 110.8
C6-C7-C11: 112.1
C8-C7-C11: 111.4
C7-C8-C9: 114.6

## O=C[C@]12CCC[C@](F)(/C=N\O)[C@]1(NO)NCNC2

bond: length (Å)
O1=C2: 1.210
C2-C3: 1.533
C3-C4: 1.524
C4-C5: 1.526
C5-C6: 1.527
C6-C7: 1.528
C7-F8: 1.408
C7-C9: 1.509
C9=N10: 1.276
N10-O11: 1.390
C7-C12: 1.553
C12-N13: 1.485
N13-O14: 1.423
C12-N15: 1.439
N15-C16: 1.458
C16-N17: 1.457
N17-C18: 1.461
C12-C3: 1.555
C18-C3: 1.539

angle: value (degrees)
O1-C2-C3: 121.9
C2-C3-C4: 110.1
C2-C3-C12: 111.4
C2-C3-C18: 104.3
C4-C3-C12: 111.3
C4-C3-C18: 111.9
C12-C3-C18: 107.8
C3-C4-C5: 110.9
C4-C5-C6: 112.0
C5-C6-C7: 113.7
C6-C7-F8: 105.5
C6-C7-C9: 109.8
C6-C7-C12: 111.2
F8-C7-C9: 108.2